Computed reaction enthalpies from bond strengths (isolated molecules, 298.15 K, bond dissociation enthalpies in kcal/mol, machine-learned potential, ±0.6 kcal/mol)

C=CC1=CC(c2ccc(C)cc2)C1 + hydrogen fluoride (F) → fluoromethane (CF) + C=CC1=CC(c2ccccc2)C1; broken C-C in C=CC1=CC(c2ccc(C)cc2)C1 103.2, F-H in hydrogen fluoride (F) 136.3; formed C-F in fluoromethane (CF) 110.3, C-H in C=CC1=CC(c2ccccc2)C1 112.8; ΔH 239.5 - 223.1 = 16.4 kcal/mol

CC(C)c1csc(S(C)(=O)=O)n1 + hydrogen chloride (Cl) → CC(C)Cl + CS(=O)(=O)c1nccs1; broken C-C in CC(C)c1csc(S(C)(=O)=O)n1 106.2, Cl-H in hydrogen chloride (Cl) 103.0; formed C-Cl in CC(C)Cl 85.3, C-H in CS(=O)(=O)c1nccs1 114.3; ΔH 209.2 - 199.6 = 9.6 kcal/mol

CC(=O)c1ccccc1C(=O)O + ammonia (N) → NC(=O)c1ccccc1C(=O)O + methane (C); broken C-C in CC(=O)c1ccccc1C(=O)O 82.8, N-H in ammonia (N) 107.2; formed C-N in NC(=O)c1ccccc1C(=O)O 97.3, C-H in methane (C) 104.7; ΔH 190.0 - 202.0 = -12.0 kcal/mol

CCNC(=O)CC=O + chlorine (ClCl) → O=CCC(=O)NCCl + chloromethane (CCl); broken C-C in CCNC(=O)CC=O 83.3, Cl-Cl in chlorine (ClCl) 57.8; formed C-Cl in O=CCC(=O)NCCl 77.5, C-Cl in chloromethane (CCl) 83.6; ΔH 141.1 - 161.1 = -20.0 kcal/mol